**Conformers, calculated (gas phase, atoms numbered as in the SMILES, hydrogens last, ±0.004 eV)**

**CC(C)(C)C1=CCC[C@H]1C=O**

| conformer | shape | energy above the lowest (eV) |
| --- | --- | --- |
| 1 | C1-C2-C5-C6 -2°; C8-C9-C10-O11 -121° | 0.000 |
| 2 | C1-C2-C5-C6 -11°; C8-C9-C10-O11 10° | 0.057 |

**COc1ccc(CC(=N)[C@H]2CO2)cc1**

| conformer | shape | energy above the lowest (eV) |
| --- | --- | --- |
| 1 | C1-O2-C3-C4 -180°; C5-C6-C7-C8 -65°; C6-C7-C8-N9 111°; C7-C8-C10-C11 108°; hydrogen bond N9-H···O12 2.27 Å | 0.000 |
| 2 | C1-O2-C3-C4 1°; C5-C6-C7-C8 -68°; C6-C7-C8-N9 114°; C7-C8-C10-C11 111°; hydrogen bond N9-H···O12 2.26 Å | 0.002 |
| 3 | C1-O2-C3-C4 179°; C5-C6-C7-C8 -114°; C6-C7-C8-N9 -111°; C7-C8-C10-C11 115°; hydrogen bond N9-H···O12 2.26 Å | 0.012 |
| 4 | C1-O2-C3-C4 1°; C5-C6-C7-C8 -119°; C6-C7-C8-N9 -110°; C7-C8-C10-C11 116°; hydrogen bond N9-H···O12 2.26 Å | 0.012 |

**C[Si](C)(C)[C@H](C#N)CS(C)(=O)=O**

| conformer | shape | energy above the lowest (eV) |
| --- | --- | --- |
| 1 | C1-Si2-C5-C6 63°; Si2-C5-C8-S9 -162°; C5-C8-S9-C10 -75° | 0.000 |
| 2 | C1-Si2-C5-C6 -36°; Si2-C5-C8-S9 -68°; C5-C8-S9-C10 -164° | 0.080 |
| 3 | C1-Si2-C5-C6 -54°; Si2-C5-C8-S9 -153°; C5-C8-S9-C10 -178° | 0.127 |